Computed heats of reaction (isolated molecules, 298.15 K, ±0.6 kcal/mol)

reaction                                            type                                heat of reaction (kcal/mol)
NCCOC(=O)C(O)Cl -> NCCOC(=O)C(=O)Cl + [H][H]        loss of hydrogen from the alcohol   20.2
NCCOC(=O)C(O)Cl + C -> CCN + COC(=O)C(O)Cl          exchange of groups with methane     6.4
NCCOC(=O)C(O)Cl + O -> NCCOC(=O)C(O)O + Cl          exchange of chlorine for hydroxyl   0.6
NCCOC(=O)C(O)Cl + C -> CCOC(=O)C(O)Cl + CN          exchange of groups with methane     5.0
NCCOC(=O)C(O)Cl + ClCl -> NCCOC(=O)C(O)(Cl)Cl + Cl  chlorination of a saturated carbon  -24.6
NCCOC(=O)C(O)Cl + O -> NCCO + O=C(O)C(O)Cl          hydrolysis of the C(=O)-O bond      4.4
NCCOC(=O)C(O)Cl + ClCl -> NCC(Cl)OC(=O)C(O)Cl + Cl  chlorination of a saturated carbon  -29.6